Conformers (computed, gas phase, atoms numbered as in the SMILES, hydrogens last, from a machine-learned potential, ±0.004 eV)

CC(=O)CCCCO[N+](=O)[O-]:

conformer: shape | energy above the lowest (eV)
- 1: C1-C2-C4-C5 165°; C2-C4-C5-C6 -81°; C4-C5-C6-C7 63°; C5-C6-C7-O8 -76°; C6-C7-O8-N9 175° | 0.000
- 2: C1-C2-C4-C5 -175°; C2-C4-C5-C6 72°; C4-C5-C6-C7 -177°; C5-C6-C7-O8 -178°; C6-C7-O8-N9 180° | 0.074
- 3: C1-C2-C4-C5 -171°; C2-C4-C5-C6 71°; C4-C5-C6-C7 -177°; C5-C6-C7-O8 179°; C6-C7-O8-N9 79° | 0.074
- 4: C1-C2-C4-C5 -178°; C2-C4-C5-C6 -180°; C4-C5-C6-C7 179°; C5-C6-C7-O8 -177°; C6-C7-O8-N9 -79° | 0.092
- 5: C1-C2-C4-C5 -177°; C2-C4-C5-C6 71°; C4-C5-C6-C7 174°; C5-C6-C7-O8 64°; C6-C7-O8-N9 -179° | 0.093

CC(=O)NCCCCCl:

- 1: C1-C2-N4-C5 179°; C2-N4-C5-C6 -99°; N4-C5-C6-C7 64°; C5-C6-C7-C8 63°; C6-C7-C8-Cl9 61° | 0.000
- 2: C1-C2-N4-C5 179°; C2-N4-C5-C6 -101°; N4-C5-C6-C7 61°; C5-C6-C7-C8 65°; C6-C7-C8-Cl9 173° | 0.051
- 3: C1-C2-N4-C5 175°; C2-N4-C5-C6 -80°; N4-C5-C6-C7 178°; C5-C6-C7-C8 -179°; C6-C7-C8-Cl9 -65° | 0.060
- 4: C1-C2-N4-C5 176°; C2-N4-C5-C6 -77°; N4-C5-C6-C7 -56°; C5-C6-C7-C8 -63°; C6-C7-C8-Cl9 82° | 0.063
- 5: C1-C2-N4-C5 179°; C2-N4-C5-C6 -78°; N4-C5-C6-C7 -61°; C5-C6-C7-C8 -179°; C6-C7-C8-Cl9 66° | 0.073

CC(=O)NCCCCN(C)C:

- 1: C1-C2-N4-C5 178°; C2-N4-C5-C6 -168°; N4-C5-C6-C7 -79°; C5-C6-C7-C8 53°; C6-C7-C8-N9 51°; hydrogen bond N4-H···N9 2.05 Å | 0.000
- 2: C1-C2-N4-C5 175°; C2-N4-C5-C6 -109°; N4-C5-C6-C7 -72°; C5-C6-C7-C8 75°; C6-C7-C8-N9 -78°; hydrogen bond N4-H···N9 1.95 Å | 0.033
- 3: C1-C2-N4-C5 177°; C2-N4-C5-C6 -87°; N4-C5-C6-C7 -52°; C5-C6-C7-C8 -51°; C6-C7-C8-N9 87°; hydrogen bond N4-H···N9 2.23 Å | 0.050
- 4: C1-C2-N4-C5 -10°; C2-N4-C5-C6 -169°; N4-C5-C6-C7 76°; C5-C6-C7-C8 -57°; C6-C7-C8-N9 -49°; hydrogen bond N4-H···N9 2.04 Å | 0.110
- 5: C1-C2-N4-C5 178°; C2-N4-C5-C6 -101°; N4-C5-C6-C7 65°; C5-C6-C7-C8 -179°; C6-C7-C8-N9 56° | 0.114

CC(=O)NCCCC[N+](=O)[O-]:

- 1: C1-C2-N4-C5 177°; C2-N4-C5-C6 -78°; N4-C5-C6-C7 -57°; C5-C6-C7-C8 -70°; C6-C7-C8-N9 71° | 0.000
- 2: C1-C2-N4-C5 179°; C2-N4-C5-C6 99°; N4-C5-C6-C7 -62°; C5-C6-C7-C8 180°; C6-C7-C8-N9 -60° | 0.021
- 3: C1-C2-N4-C5 180°; C2-N4-C5-C6 -100°; N4-C5-C6-C7 59°; C5-C6-C7-C8 64°; C6-C7-C8-N9 172° | 0.022
- 4: C1-C2-N4-C5 -176°; C2-N4-C5-C6 -163°; N4-C5-C6-C7 72°; C5-C6-C7-C8 -69°; C6-C7-C8-N9 -59°; hydrogen bond N4-H···O11 2.16 Å | 0.029
- 5: C1-C2-N4-C5 178°; C2-N4-C5-C6 -78°; N4-C5-C6-C7 172°; C5-C6-C7-C8 59°; C6-C7-C8-N9 56° | 0.042

CC(=O)OCCCCOC(C)=O:

- 1: C1-C2-O4-C5 179°; C2-O4-C5-C6 -80°; O4-C5-C6-C7 -178°; C5-C6-C7-C8 -56°; C6-C7-C8-O9 -53° | 0.000
- 2: C1-C2-O4-C5 -180°; C2-O4-C5-C6 179°; O4-C5-C6-C7 64°; C5-C6-C7-C8 180°; C6-C7-C8-O9 -60° | 0.017
- 3: C1-C2-O4-C5 -179°; C2-O4-C5-C6 -179°; O4-C5-C6-C7 64°; C5-C6-C7-C8 175°; C6-C7-C8-O9 63° | 0.022
- 4: C1-C2-O4-C5 180°; C2-O4-C5-C6 -179°; O4-C5-C6-C7 64°; C5-C6-C7-C8 -179°; C6-C7-C8-O9 178° | 0.025
- 5: C1-C2-O4-C5 -179°; C2-O4-C5-C6 82°; O4-C5-C6-C7 178°; C5-C6-C7-C8 -180°; C6-C7-C8-O9 -178° | 0.025

CC(=O)OCCCC[N+](=O)[O-]:

- 1: C1-C2-O4-C5 178°; C2-O4-C5-C6 101°; O4-C5-C6-C7 -68°; C5-C6-C7-C8 -63°; C6-C7-C8-N9 -58° | 0.000
- 2: C1-C2-O4-C5 180°; C2-O4-C5-C6 -179°; O4-C5-C6-C7 -63°; C5-C6-C7-C8 180°; C6-C7-C8-N9 60° | 0.048
- 3: C1-C2-O4-C5 180°; C2-O4-C5-C6 -180°; O4-C5-C6-C7 -57°; C5-C6-C7-C8 -58°; C6-C7-C8-N9 -58° | 0.055
- 4: C1-C2-O4-C5 180°; C2-O4-C5-C6 -100°; O4-C5-C6-C7 66°; C5-C6-C7-C8 177°; C6-C7-C8-N9 61° | 0.058
- 5: C1-C2-O4-C5 179°; C2-O4-C5-C6 -81°; O4-C5-C6-C7 -60°; C5-C6-C7-C8 179°; C6-C7-C8-N9 -179° | 0.078